Calculated positions (Å), a relaxed molecule. Atoms in no particular order

23
C10H8N2O2S
C 0.816 -1.589 1.002
C 1.907 2.621 -0.895
O 1.178 -4.109 1.911
C -0.078 -2.603 0.703
N 2.878 2.005 -1.000
O -0.612 -4.833 0.928
C 0.649 3.346 -0.714
H -1.883 -3.211 -0.270
S -1.583 1.512 -2.234
C -0.837 1.287 -0.803
C 0.552 -0.312 0.528
H -0.012 2.181 0.984
N 0.184 -3.953 1.220
H -2.321 -0.921 -1.164
H -1.273 3.106 0.180
H 0.265 3.639 -1.690
C -0.578 -0.063 -0.260
C -1.451 -1.117 -0.554
H 1.693 -1.804 1.589
H 0.850 4.251 -0.141
H 1.262 0.475 0.737
C -0.392 2.486 0.011
C -1.213 -2.391 -0.066

SMILES: N#CCCC(=S)c1ccc([N+](=O)[O-])cc1